Tautomeric equilibria (computed, gas phase, 298.15 K, machine-learned potential, ±0.6 kcal/mol)

tautomer A: tautomer B; ΔH (A to B) (kcal/mol); ΔG (A to B) (kcal/mol)
COC(=O)c1cccc(C(=O)CN)c1: COC(=O)c1cccc(C(O)=CN)c1; 6.3; 7.0
COC(=O)c1cccc(C(=O)CN)c1: COC(=O)c1cccc(C(O)C=N)c1; 8.5; 9.4